Tautomeric equilibria (computed, isolated molecules, 298.15 K, ±0.02 eV)

{"tautomer_a": "C=C(C)C(O)=CC(=O)C[N+](=O)[O-]", "tautomer_b": "C=C(C)C(O)=CC(O)=C=[N+]([O-])O", "delta_h_a_to_b_ev": 2.304, "delta_g_a_to_b_ev": 2.311, "b_at_equilibrium": "<1"}
{"tautomer_a": "C=C(C)C(O)=CC(=O)C[N+](=O)[O-]", "tautomer_b": "C=C(C)C(=O)CC(O)=C[N+](=O)[O-]", "delta_h_a_to_b_ev": 0.203, "delta_g_a_to_b_ev": 0.206, "b_at_equilibrium": "<1"}
{"tautomer_a": "C=C(C)C(O)=CC(=O)C[N+](=O)[O-]", "tautomer_b": "C=C(C)C(O)=CC(=O)C=[N+]([O-])O", "delta_h_a_to_b_ev": 0.156, "delta_g_a_to_b_ev": 0.207, "b_at_equilibrium": "<1"}
{"tautomer_a": "C=C(C)C(O)=CC(=O)C[N+](=O)[O-]", "tautomer_b": "C=C(C)C(=O)C=C(O)C=[N+]([O-])O", "delta_h_a_to_b_ev": 0.520, "delta_g_a_to_b_ev": 0.528, "b_at_equilibrium": "<1"}
{"tautomer_a": "C=C(C)C(O)=CC(C)=O", "tautomer_b": "C=C(C)C(=O)CC(C)=O", "delta_h_a_to_b_ev": 0.150, "delta_g_a_to_b_ev": 0.120, "b_at_equilibrium": "<1"}
{"tautomer_a": "C=C(C)C(O)=CC(C)=O", "tautomer_b": "C=C(O)C=C(O)C(=C)C", "delta_h_a_to_b_ev": 0.784, "delta_g_a_to_b_ev": 0.802, "b_at_equilibrium": "<1"}
{"tautomer_a": "C=C(C)C(O)=CC(C)=O", "tautomer_b": "C=C(O)CC(=O)C(=C)C", "delta_h_a_to_b_ev": 0.624, "delta_g_a_to_b_ev": 0.629, "b_at_equilibrium": "<1"}
{"tautomer_a": "C=C(C)C(O)=CC(C)=O", "tautomer_b": "C=C(C)C(=O)C=C(C)O", "delta_h_a_to_b_ev": 0.024, "delta_g_a_to_b_ev": 0.035, "b_at_equilibrium": 20}
{"tautomer_a": "C=C(C)CC(=O)C=C(O)C#CC", "tautomer_b": "CC#CC(=O)C=C(O)C=C(C)C", "delta_h_a_to_b_ev": -0.121, "delta_g_a_to_b_ev": -0.135, "b_at_equilibrium": ">99"}
{"tautomer_a": "C=C(C)CC(=O)C=C(O)C#CC", "tautomer_b": "CC#CC(=O)CC(=O)C=C(C)C", "delta_h_a_to_b_ev": 0.069, "delta_g_a_to_b_ev": 0.013, "b_at_equilibrium": 38}
{"tautomer_a": "C=C(C)CC(=O)C=C(O)C#CC", "tautomer_b": "C=C(C)CC(=O)CC(=O)C#CC", "delta_h_a_to_b_ev": 0.177, "delta_g_a_to_b_ev": 0.146, "b_at_equilibrium": "<1"}
{"tautomer_a": "C=C(C)CC(=O)C=C(O)C#CC", "tautomer_b": "C=C(C)C=C(O)C=C(O)C#CC", "delta_h_a_to_b_ev": 0.540, "delta_g_a_to_b_ev": 0.544, "b_at_equilibrium": "<1"}
{"tautomer_a": "C=C(C)CC(=O)C=C(O)CCO", "tautomer_b": "C=C(C)CC(O)=CC(O)=CCO", "delta_h_a_to_b_ev": 0.674, "delta_g_a_to_b_ev": 0.672, "b_at_equilibrium": "<1"}
{"tautomer_a": "C=C(C)CC(=O)C=C(O)CCO", "tautomer_b": "C=C(C)CC(O)=CC(=O)CCO", "delta_h_a_to_b_ev": -0.029, "delta_g_a_to_b_ev": -0.026, "b_at_equilibrium": 73}
{"tautomer_a": "C=C(C)CC(=O)C=C(O)CCO", "tautomer_b": "C=C(C)C=C(O)C=C(O)CCO", "delta_h_a_to_b_ev": 0.617, "delta_g_a_to_b_ev": 0.625, "b_at_equilibrium": "<1"}
{"tautomer_a": "C=C(C)CC(=O)C=C(O)CCO", "tautomer_b": "C=C(C)CC(=O)CC(O)=CCO", "delta_h_a_to_b_ev": 0.572, "delta_g_a_to_b_ev": 0.522, "b_at_equilibrium": "<1"}
{"tautomer_a": "C=C(C)CC(=O)C=C(O)Oc1ccccc1", "tautomer_b": "C=C(C)CC(O)=CC(=O)Oc1ccccc1", "delta_h_a_to_b_ev": -0.294, "delta_g_a_to_b_ev": -0.299, "b_at_equilibrium": ">99"}
{"tautomer_a": "C=C(C)CC(=O)C=C(O)Oc1ccccc1", "tautomer_b": "CC(C)=CC(O)=CC(=O)Oc1ccccc1", "delta_h_a_to_b_ev": -0.447, "delta_g_a_to_b_ev": -0.471, "b_at_equilibrium": ">99"}
{"tautomer_a": "C=C(C)CC(=O)C=C(O)Oc1ccccc1", "tautomer_b": "CC(C)=CC(=O)CC(=O)Oc1ccccc1", "delta_h_a_to_b_ev": -0.353, "delta_g_a_to_b_ev": -0.415, "b_at_equilibrium": ">99"}
{"tautomer_a": "C=C(C)CC(=O)C=C(O)Oc1ccccc1", "tautomer_b": "C=C(C)C=C(O)CC(=O)Oc1ccccc1", "delta_h_a_to_b_ev": 0.029, "delta_g_a_to_b_ev": 0.025, "b_at_equilibrium": 27}
{"tautomer_a": "C=C(C)CC(=O)C=CO", "tautomer_b": "CC(C)=CC(=O)CC=O", "delta_h_a_to_b_ev": 0.097, "delta_g_a_to_b_ev": 0.017, "b_at_equilibrium": 34}
{"tautomer_a": "C=C(C)CC(=O)C=CO", "tautomer_b": "CC(C)=CC(=O)C=CO", "delta_h_a_to_b_ev": -0.129, "delta_g_a_to_b_ev": -0.147, "b_at_equilibrium": ">99"}
{"tautomer_a": "C=C(C)CC(=O)C=CO", "tautomer_b": "C=C(C)CC(=O)CC=O", "delta_h_a_to_b_ev": 0.200, "delta_g_a_to_b_ev": 0.153, "b_at_equilibrium": "<1"}
{"tautomer_a": "C=C(C)CC(=O)C=CO", "tautomer_b": "C=C(C)C=C(O)C=CO", "delta_h_a_to_b_ev": 0.520, "delta_g_a_to_b_ev": 0.529, "b_at_equilibrium": "<1"}
{"tautomer_a": "C=CC(O)=CC(=O)CCC", "tautomer_b": "C=CC(=O)CC(O)=CCC", "delta_h_a_to_b_ev": 0.609, "delta_g_a_to_b_ev": 0.573, "b_at_equilibrium": "<1"}
{"tautomer_a": "C=CC(O)=CC(=O)CCC", "tautomer_b": "C=CC(=O)C=C(O)CCC", "delta_h_a_to_b_ev": 0.051, "delta_g_a_to_b_ev": 0.034, "b_at_equilibrium": 21}
{"tautomer_a": "C=CC(O)=CC(=O)CCC", "tautomer_b": "C=CC(O)=CC(O)=CCC", "delta_h_a_to_b_ev": 0.730, "delta_g_a_to_b_ev": 0.703, "b_at_equilibrium": "<1"}
{"tautomer_a": "C=CC(O)=CC(=O)CCC", "tautomer_b": "C=CC(=O)CC(=O)CCC", "delta_h_a_to_b_ev": 0.197, "delta_g_a_to_b_ev": 0.145, "b_at_equilibrium": "<1"}
{"tautomer_a": "C=CC(O)=CC(=O)CCCO", "tautomer_b": "C=CC(=O)C=C(O)CCCO", "delta_h_a_to_b_ev": 0.079, "delta_g_a_to_b_ev": 0.056, "b_at_equilibrium": 10}
{"tautomer_a": "C=CC(O)=CC(=O)CCCO", "tautomer_b": "C=CC(=O)CC(O)=CCCO", "delta_h_a_to_b_ev": 0.584, "delta_g_a_to_b_ev": 0.538, "b_at_equilibrium": "<1"}
{"tautomer_a": "C=CC(O)=CC(=O)CCCO", "tautomer_b": "C=CC(=O)CC(=O)CCCO", "delta_h_a_to_b_ev": 0.146, "delta_g_a_to_b_ev": 0.114, "b_at_equilibrium": 1}
{"tautomer_a": "C=CC(O)=CC(=O)CCCO", "tautomer_b": "C=CC(O)=CC(O)=CCCO", "delta_h_a_to_b_ev": 0.773, "delta_g_a_to_b_ev": 0.729, "b_at_equilibrium": "<1"}